# Bond dissociation enthalpy by substituent, computed (gas phase, 298.15 K, from a machine-learned potential, ±0.5 kcal/mol)

substituent: molecule, product, bond dissociation enthalpy (kcal/mol)
- methoxycarbonyl: COC(=O)C=C=CC(F)(F)F, COC(=O)[C]=C=CC(F)(F)F + [H], 94.5
- methyl: CC=C=CC(F)(F)F, C[C]=C=CC(F)(F)F + [H], 88.2
- acetyl: CC(=O)C=C=CC(F)(F)F, CC(=O)[C]=C=CC(F)(F)F + [H], 93.2
- 4-(trifluoromethyl)phenyl: FC(F)(F)C=C=Cc1ccc(C(F)(F)F)cc1, FC(F)(F)C=C=[C]c1ccc(C(F)(F)F)cc1 + [H], 87.2
- dimethylphosphino: CP(C)C=C=CC(F)(F)F, CP(C)[C]=C=CC(F)(F)F + [H], 86.6
- methoxymethyl: COCC=C=CC(F)(F)F, COC[C]=C=CC(F)(F)F + [H], 90.5
- aminomethyl: NCC=C=CC(F)(F)F, NC[C]=C=CC(F)(F)F + [H], 89.4
- H: C=C=CC(F)(F)F, [CH]=C=CC(F)(F)F + [H], 90.6

- phenyl: C=CCOC(=O)Cc1ccccc1, C=[C]COC(=O)Cc1ccccc1 + [H], 109.0
- isopropenyl: C=CCOC(=O)CC(=C)C, C=[C]COC(=O)CC(=C)C + [H], 109.9
- chloromethyl: C=CCOC(=O)CCCl, C=[C]COC(=O)CCCl + [H], 109.8
- 4-(trifluoromethyl)phenyl: C=CCOC(=O)Cc1ccc(C(F)(F)F)cc1, C=[C]COC(=O)Cc1ccc(C(F)(F)F)cc1 + [H], 109.1
- oxiranyl: C=CCOC(=O)CC1CO1, C=[C]COC(=O)CC1CO1 + [H], 109.7
- 4-methoxyphenyl: C=CCOC(=O)Cc1ccc(OC)cc1, C=[C]COC(=O)Cc1ccc(OC)cc1 + [H], 109.7
- fluoromethyl: C=CCOC(=O)CCF, C=[C]COC(=O)CCF + [H], 109.8
- fluoro: C=CCOC(=O)CF, C=[C]COC(=O)CF + [H], 109.9
- propynyl: C=CCOC(=O)CC#CC, C=[C]COC(=O)CC#CC + [H], 109.2
- ethyl: C=CCOC(=O)CCC, C=[C]COC(=O)CCC + [H], 109.5
- methylsulfinyl: C=CCOC(=O)CS(C)=O, C=[C]COC(=O)CS(C)=O + [H], 110.0
- formyl: C=CCOC(=O)CC=O, C=[C]COC(=O)CC=O + [H], 109.8
- benzyl: C=CCOC(=O)CCc1ccccc1, C=[C]COC(=O)CCc1ccccc1 + [H], 108.2
- trimethylsilyl: C=CCOC(=O)C[Si](C)(C)C, C=[C]COC(=O)C[Si](C)(C)C + [H], 109.4
- nitro: C=CCOC(=O)C[N+](=O)[O-], C=[C]COC(=O)C[N+](=O)[O-] + [H], 109.9
- cyclobutyl: C=CCOC(=O)CC1CCC1, C=[C]COC(=O)CC1CCC1 + [H], 109.5
- isopropyl: C=CCOC(=O)CC(C)C, C=[C]COC(=O)CC(C)C + [H], 109.6
- cyanomethyl: C=CCOC(=O)CCC#N, C=[C]COC(=O)CCC#N + [H], 110.1
- carboxy: C=CCOC(=O)CC(=O)O, C=[C]COC(=O)CC(=O)O + [H], 110.0
- 4-pyridyl: C=CCOC(=O)Cc1ccncc1, C=[C]COC(=O)Cc1ccncc1 + [H], 108.5
- amino: C=CCOC(=O)CN, C=[C]COC(=O)CN + [H], 109.6
- 4-nitrophenyl: C=CCOC(=O)Cc1ccc([N+](=O)[O-])cc1, C=[C]COC(=O)Cc1ccc([N+](=O)[O-])cc1 + [H], 110.1
- silyl: C=CCOC(=O)C[SiH3], C=[C]COC(=O)C[SiH3] + [H], 109.6
- hydroxy: C=CCOC(=O)CO, C=[C]COC(=O)CO + [H], 110.1
- aminomethyl: C=CCOC(=O)CCN, C=[C]COC(=O)CCN + [H], 109.6
- chloro: C=CCOC(=O)CCl, C=[C]COC(=O)CCl + [H], 109.9
- 2-hydroxyethyl: C=CCOC(=O)CCCO, C=[C]COC(=O)CCCO + [H], 109.6
- dimethylamino: C=CCOC(=O)CN(C)C, C=[C]COC(=O)CN(C)C + [H], 109.6
- 4-aminophenyl: C=CCOC(=O)Cc1ccc(N)cc1, C=[C]COC(=O)Cc1ccc(N)cc1 + [H], 108.9
- acetoxy: C=CCOC(=O)COC(C)=O, C=[C]COC(=O)COC(C)=O + [H], 108.8
- phenoxy: C=CCOC(=O)COc1ccccc1, C=[C]COC(=O)COc1ccccc1 + [H], 109.2
- 4-chlorophenyl: C=CCOC(=O)Cc1ccc(Cl)cc1, C=[C]COC(=O)Cc1ccc(Cl)cc1 + [H], 109.1
- mercapto: C=CCOC(=O)CS, C=[C]COC(=O)CS + [H], 109.8
- trifluoromethyl: C=CCOC(=O)CC(F)(F)F, C=[C]COC(=O)CC(F)(F)F + [H], 110.0
- 4-cyanophenyl: C=CCOC(=O)Cc1ccc(C#N)cc1, C=[C]COC(=O)Cc1ccc(C#N)cc1 + [H], 109.2
- carboxymethyl: C=CCOC(=O)CCC(=O)O, C=[C]COC(=O)CCC(=O)O + [H], 109.9
- propargyl: C#CCCC(=O)OCC=C, C#CCCC(=O)OC[C]=C + [H], 109.6
- 4-fluorophenyl: C=CCOC(=O)Cc1ccc(F)cc1, C=[C]COC(=O)Cc1ccc(F)cc1 + [H], 109.8
- methylthio: C=CCOC(=O)CSC, C=[C]COC(=O)CSC + [H], 109.0
- allyl: C=CCCC(=O)OCC=C, C=[C]COC(=O)CCC=C + [H], 109.6

- fluoro: FCCCBr, F[CH]CCBr + [H], 100.2
- benzyl: BrCCCCc1ccccc1, BrCC[CH]Cc1ccccc1 + [H], 99.2
- chloro: ClCCCBr, Cl[CH]CCBr + [H], 98.2
- methoxy: COCCCBr, CO[CH]CCBr + [H], 95.5
- formyl: O=CCCCBr, O=C[CH]CCBr + [H], 91.9
- allyl: C=CCCCCBr, C=CC[CH]CCBr + [H], 99.5
- 4-pyridyl: BrCCCc1ccncc1, BrCC[CH]c1ccncc1 + [H], 89.7
- acetamido: CC(=O)NCCCBr, CC(=O)N[CH]CCBr + [H], 93.9
- mercapto: SCCCBr, S[CH]CCBr + [H], 94.8
- dimethylphosphoryl: CP(C)(=O)CCCBr, CP(C)(=O)[CH]CCBr + [H], 98.2
- 4-methoxyphenyl: COc1ccc(CCCBr)cc1, COc1ccc([CH]CCBr)cc1 + [H], 88.4
- 4-fluorophenyl: Fc1ccc(CCCBr)cc1, Fc1ccc([CH]CCBr)cc1 + [H], 89.8
- hydroxymethyl: OCCCCBr, OC[CH]CCBr + [H], 99.7
- ethynyl: C#CCCCBr, C#C[CH]CCBr + [H], 90.0
- cyano: N#CCCCBr, N#C[CH]CCBr + [H], 94.3
- hydroxy: OCCCBr, O[CH]CCBr + [H], 95.2
- fluoromethyl: FCCCCBr, FC[CH]CCBr + [H], 100.3
- tert-butyl: CC(C)(C)CCCBr, CC(C)(C)[CH]CCBr + [H], 99.6
- 2-hydroxyethyl: OCCCCCBr, OCC[CH]CCBr + [H], 98.9
- nitro: O=[N+]([O-])CCCBr, O=[N+]([O-])[CH]CCBr + [H], 97.0
- isopropenyl: C=C(C)CCCBr, C=C(C)[CH]CCBr + [H], 87.7
- carboxy: O=C(O)CCCBr, O=C(O)[CH]CCBr + [H], 95.3
- azido: [N-]=[N+]=NCCCBr, [N-]=[N+]=N[CH]CCBr + [H], 91.5
- bromo: BrCCCBr, Br[CH]CCBr + [H], 99.5
- acetyl: CC(=O)CCCBr, CC(=O)[CH]CCBr + [H], 93.1
- amino: NCCCBr, N[CH]CCBr + [H], 91.9
- methylsulfonyl: CS(=O)(=O)CCCBr, CS(=O)(=O)[CH]CCBr + [H], 101.0
- dimethylamino: CN(C)CCCBr, CN(C)[CH]CCBr + [H], 91.9
- phenyl: BrCCCc1ccccc1, BrCC[CH]c1ccccc1 + [H], 88.9
- H: CCCBr, [CH2]CCBr + [H], 101.8
- methylsulfinyl: CS(=O)CCCBr, CS(=O)[CH]CCBr + [H], 98.8
- ethyl: CCCCCBr, CC[CH]CCBr + [H], 99.3
- methoxycarbonyl: COC(=O)CCCBr, COC(=O)[CH]CCBr + [H], 95.3
- dimethylphosphino: CP(C)CCCBr, CP(C)[CH]CCBr + [H], 95.2
- isopropyl: CC(C)CCCBr, CC(C)[CH]CCBr + [H], 99.1
- 4-(trifluoromethyl)phenyl: FC(F)(F)c1ccc(CCCBr)cc1, FC(F)(F)c1ccc([CH]CCBr)cc1 + [H], 89.6
- diazomethyl: [N-]=[N+]=CCCCBr, [N-]=[N+]=C[CH]CCBr + [H], 74.7
- cyclobutyl: BrCCCC1CCC1, BrCC[CH]C1CCC1 + [H], 98.3
- methylthio: CSCCCBr, CS[CH]CCBr + [H], 92.7
- vinyl: C=CCCCBr, C=C[CH]CCBr + [H], 86.5